## Computed deprotonation enthalpies of CC(=O)NC=C(C)C (isolated molecules, 298.15 K, from a machine-learned potential, ±1.9 kJ/mol)

ion formed,atom,deprotonation enthalpy (kJ/mol)
CC(=O)[N-]C=C(C)C,N,1476.0
[CH2-]C(=O)NC=C(C)C,C,1552.3